**Geometry (computed, isolated molecules, Å, at the energy minimum)**

21
C9H8F2O2
C -0.559 -1.772 -1.283
F -3.829 0.910 -1.532
C -2.571 1.390 -1.730
C -1.504 -0.873 -1.751
C -1.553 0.419 -1.226
C 0.341 -1.389 -0.291
C -0.662 0.805 -0.240
H -0.684 1.802 0.178
H 2.492 0.102 3.579
O 2.096 -0.580 1.659
H 3.673 -1.013 2.834
H 1.080 -2.083 0.078
H -2.501 2.366 -1.252
H -2.205 -1.162 -2.522
F -2.439 1.566 -3.073
O 1.211 1.480 1.756
H -0.517 -2.772 -1.689
C 1.226 0.369 1.286
C 3.023 -0.162 2.668
C 0.289 -0.100 0.230
H 3.590 0.698 2.324
SMILES: COC(=O)c1cccc(C(F)F)c1

31
C9H13ClF6N2
C -0.245 0.396 -0.742
C -2.369 -0.890 0.075
C 0.317 -0.784 1.872
H -2.989 -0.394 -0.667
F 1.774 -3.100 1.074
H 0.361 3.144 -0.415
N 0.966 2.481 0.052
F 0.669 -3.375 -0.753
H 0.709 0.151 -1.217
C 1.015 0.487 1.417
H 1.958 0.262 0.920
H -2.741 -1.908 0.191
Cl -1.219 1.999 1.314
C -1.016 1.088 -1.855
H 1.873 2.282 -1.745
C -0.904 -0.956 -0.361
F -2.150 1.678 -1.480
H -0.875 -1.560 -1.269
H 2.851 2.710 -0.499
H 0.954 -1.330 2.567
N 2.077 2.120 -0.767
C 1.087 -2.451 0.125
C 0.190 1.304 0.434
F -0.272 2.046 -2.449
C -0.086 -1.694 0.713
H -0.589 -0.518 2.418
H -2.496 -0.367 1.019
F -1.330 0.213 -2.820
F 1.965 -1.674 -0.527
H -0.718 -2.492 1.109
H 1.232 1.131 2.267
SMILES: C[C@@H]1[C@@H](C(F)(F)F)CC[C@@](Cl)(NN)[C@@H]1C(F)(F)F

30
C14H14OS
H -1.770 -5.186 1.425
H -3.356 -6.000 -0.519
S -2.794 -2.452 -0.667
C -0.280 -0.091 1.069
C -0.221 -1.420 0.920
C -3.459 -3.948 -1.173
H -4.096 -3.992 -2.040
H 0.508 -1.869 0.254
H 1.698 5.435 -1.513
H 1.829 -0.465 -0.677
C 1.617 0.572 -0.458
H -1.813 -1.802 2.274
C 2.709 5.155 -1.211
C -2.199 -4.535 0.678
H -0.592 -3.064 2.237
C -1.968 -3.188 0.653
C -3.057 -4.975 -0.369
C -1.154 -2.367 1.611
C 0.348 2.258 0.666
C 2.140 2.901 -0.799
H 0.904 4.292 0.291
C 0.573 0.907 0.419
H 2.855 5.409 -0.160
H -0.450 2.544 1.340
C 1.116 3.258 0.070
C 2.387 1.548 -1.058
H -1.038 0.312 1.734
H 3.189 1.290 -1.734
O 2.949 3.781 -1.444
H 3.430 5.693 -1.817
SMILES: COc1ccc(/C=C/Cc2cccs2)cc1

30
C14H14OS
H -5.152 2.531 0.574
C 2.784 -0.622 0.157
C 1.576 0.059 0.369
C 1.605 1.366 1.041
H -0.097 -4.483 -1.139
H 0.886 -5.208 -2.430
C 2.820 -1.849 -0.478
H 0.981 3.311 1.417
H -0.514 -2.252 -0.988
C 0.419 -1.803 -0.687
C 0.579 -4.275 -1.970
C 0.400 -0.563 -0.049
H 3.753 -2.366 -0.648
C 0.822 2.428 0.809
H -0.094 1.789 -1.011
C -2.004 1.867 1.550
C -1.632 2.393 0.344
H -1.287 1.496 2.268
C 1.633 -2.445 -0.910
O 1.766 -3.651 -1.522
C -3.414 1.871 1.750
H 3.709 -0.171 0.490
H -0.556 -0.098 0.148
H -3.899 1.502 2.640
S -3.016 2.897 -0.550
H 2.381 1.479 1.791
H -0.171 3.515 -0.714
H 0.064 -3.657 -2.709
C -0.250 2.538 -0.233
C -4.090 2.401 0.691
SMILES: COc1ccc(/C=C\Cc2cccs2)cc1

15
C7H7F
C 1.920 1.367 0.986
C -0.358 1.156 -0.083
H -1.243 1.677 -0.431
C -0.388 -0.287 -0.209
C -1.465 -0.938 -0.689
F 2.982 2.093 0.457
C -1.528 -2.350 -0.828
H 0.536 2.967 0.466
H 2.089 0.320 0.749
C 0.643 1.891 0.427
H 0.475 -0.866 0.090
C -1.609 -3.549 -0.953
H -2.341 -0.374 -0.989
H -1.672 -4.603 -1.061
H 1.956 1.497 2.068
SMILES: C#C/C=C/C=C\CF